Calculated positions (Å), a molecule relaxed and distorted. Atoms in the order of the SMILES, hydrogens last

**CC/C(COC)=N\O**

68.5 kcal/mol higher:
atom x y z
C1 -2.079 -1.444 0.511
C2 -1.019 -0.206 0.813
C3 -0.174 -0.100 -0.317
C4 1.191 -0.461 -0.501
O5 1.966 -0.219 0.625
C6 2.388 1.145 0.582
N7 -0.458 0.608 -1.413
O8 -1.588 1.191 -1.477
H9 -2.691 -1.088 -0.475
H10 -1.444 -2.244 0.168
H11 -2.622 -1.446 1.464
H12 -1.562 0.726 1.072
H13 -0.450 -0.363 1.648
H14 0.978 -1.650 -0.402
H15 1.633 -0.381 -1.400
H16 2.923 1.152 -0.345
H17 1.462 1.801 0.596
H18 3.171 1.375 1.440
H19 -1.827 1.642 -2.241

Relaxed:
atom x y z
C1 -2.036 -1.318 0.491
C2 -1.036 -0.187 0.738
C3 -0.142 0.012 -0.447
C4 1.206 -0.652 -0.466
O5 2.006 -0.265 0.632
C6 2.414 1.084 0.541
N7 -0.433 0.693 -1.490
O8 -1.724 1.243 -1.399
H9 -2.677 -1.080 -0.355
H10 -1.522 -2.254 0.280
H11 -2.663 -1.471 1.368
H12 -1.570 0.739 0.942
H13 -0.408 -0.417 1.598
H14 1.082 -1.732 -0.372
H15 1.701 -0.430 -1.416
H16 2.986 1.257 -0.376
H17 1.561 1.767 0.551
H18 3.044 1.283 1.403
H19 -1.794 1.725 -2.225